Exchange of bromine for amino with N by substituent, computed (gas phase, 298.15 K, from a machine-learned potential, ±0.4 kcal/mol):

substituent	molecule	product	reaction enthalpy (kcal/mol)
fluoro	N#CC(Br)CF	N#CC(N)CF + Br	-1.0
hydroxy	N#CC(Br)CO	N#CC(N)CO + Br	-0.7
mercapto	N#CC(Br)CS	N#CC(N)CS + Br	-0.4
4-fluorophenyl	N#CC(Br)Cc1ccc(F)cc1	N#CC(N)Cc1ccc(F)cc1 + Br	-0.3
acetyl	CC(=O)CC(Br)C#N	CC(=O)CC(N)C#N + Br	-0.3
4-methoxyphenyl	COc1ccc(CC(Br)C#N)cc1	COc1ccc(CC(N)C#N)cc1 + Br	0.0
H	CC(Br)C#N	CC(N)C#N + Br	0.3
cyclopropyl	N#CC(Br)CC1CC1	N#CC(N)CC1CC1 + Br	0.7